# Reaction enthalpies from bond strengths (calculated, gas phase, 298.15 K, bond dissociation enthalpies in kJ/mol, machine-learned potential, ±2 kJ/mol)

Cc1cccc(C(=O)CC(F)(F)F)c1 + CCl → CC(=O)CC(F)(F)F + Cc1cccc(Cl)c1: ΔH -1.6 kJ/mol
  broken: C-C in Cc1cccc(C(=O)CC(F)(F)F)c1 411.7, C-Cl in CCl 349.7
  formed: C-C in CC(=O)CC(F)(F)F 357.4, C-Cl in Cc1cccc(Cl)c1 405.6

NC(=O)C[SiH2]c1ccc(Cl)cc1 + O → NC(=O)O + C[SiH2]c1ccc(Cl)cc1: ΔH -19.1 kJ/mol
  broken: C-C in NC(=O)C[SiH2]c1ccc(Cl)cc1 366.4, O-H in O 496.4
  formed: C-O in NC(=O)O 457.1, C-H in C[SiH2]c1ccc(Cl)cc1 424.8